Bond dissociation enthalpy by substituent, computed (isolated molecules, 298.15 K, machine-learned potential, ±2 kJ/mol)

substituent	molecule	product	bond dissociation enthalpy (kJ/mol)
acetoxy	CC(=O)OCc1cccc(OS(=O)(=O)O)c1	CC(=O)OCc1[c]ccc(OS(=O)(=O)O)c1 + [H]	464.8
hydroxymethyl	O=S(=O)(O)Oc1cccc(CCO)c1	O=S(=O)(O)Oc1cc[c]c(CCO)c1 + [H]	468.8
tert-butyl	CC(C)(C)Cc1cccc(OS(=O)(=O)O)c1	CC(C)(C)Cc1[c]ccc(OS(=O)(=O)O)c1 + [H]	474.0
cyclopropyl	O=S(=O)(O)Oc1cccc(CC2CC2)c1	O=S(=O)(O)Oc1cc[c]c(CC2CC2)c1 + [H]	474.3
H	Cc1cccc(OS(=O)(=O)O)c1	Cc1[c]ccc(OS(=O)(=O)O)c1 + [H]	474.4
methylsulfonyl	CS(=O)(=O)Cc1cccc(OS(=O)(=O)O)c1	CS(=O)(=O)Cc1[c]ccc(OS(=O)(=O)O)c1 + [H]	475.9
mercapto	O=S(=O)(O)Oc1cccc(CS)c1	O=S(=O)(O)Oc1cc[c]c(CS)c1 + [H]	476.3